## Calculated conformers of COc1ccc(F)c(OC2(CSc3cccnn3)CCCC2)c1C (isolated molecules, atoms numbered as in the SMILES, hydrogens last, machine-learned potential, ±0.004 eV)

| conformer | shape | energy above the lowest (eV) |
| --- | --- | --- |
| 1 | C1-O2-C3-C4 -1°; C6-C8-O9-C10 -90°; C8-O9-C10-C11 179°; O9-C10-C11-S12 59°; C10-C11-S12-C13 103° | 0.000 |
| 2 | C1-O2-C3-C4 -1°; C6-C8-O9-C10 -84°; C8-O9-C10-C11 -41°; O9-C10-C11-S12 76°; C10-C11-S12-C13 102° | 0.073 |
| 3 | C1-O2-C3-C4 1°; C6-C8-O9-C10 89°; C8-O9-C10-C11 -67°; O9-C10-C11-S12 -176°; C10-C11-S12-C13 96° | 0.095 |
| 4 | C1-O2-C3-C4 0°; C6-C8-O9-C10 -83°; C8-O9-C10-C11 -5°; O9-C10-C11-S12 -172°; C10-C11-S12-C13 92° | 0.097 |